Bond lengths and angles (calculated, isolated molecules, atoms numbered as in the SMILES, hydrogens last):

CN(C)C/C=C\c1cccc(C2CC2)c1

bond,length (Å)
C1-N2,1.452
N2-C3,1.452
N2-C4,1.464
C4-C5,1.501
C5=C6,1.341
C6-C7,1.471
C7:C8,1.399
C8:C9,1.387
C9:C10,1.391
C10:C11,1.395
C11-C12,1.484
C12-C13,1.510
C13-C14,1.497
C11:C15,1.396
C15:C7,1.396
C14-C12,1.507
C1-H16,1.089
C1-H17,1.101
C1-H18,1.090
C3-H19,1.088
C3-H20,1.102
C3-H21,1.089
C4-H22,1.092
C4-H23,1.103
C5-H24,1.083
C6-H25,1.085
C8-H26,1.082
C9-H27,1.081
C10-H28,1.083
C12-H29,1.081
C13-H30,1.079
C13-H31,1.080
C14-H32,1.079
C14-H33,1.080
C15-H34,1.084

angle,value (degrees)
C1-N2-C3,109.9
C1-N2-C4,109.1
C3-N2-C4,111.3
N2-C4-C5,114.2
C4-C5-C6,126.1
C5-C6-C7,127.3
C6-C7-C8,119.0
C6-C7-C15,121.9
C8-C7-C15,119.1
C7-C8-C9,120.2
C8-C9-C10,120.2
C9-C10-C11,120.7
C10-C11-C12,119.6
C10-C11-C15,118.7

COC[C@@H]1CC[C@@H](OC(F)(F)F)CC1

bond,length (Å)
C1-O2,1.408
O2-C3,1.409
C3-C4,1.513
C4-C5,1.526
C5-C6,1.526
C6-C7,1.515
C7-O8,1.453
O8-C9,1.331
C9-F10,1.342
C9-F11,1.322
C9-F12,1.342
C7-C13,1.514
C13-C14,1.526
C14-C4,1.526
C1-H15,1.086
C1-H16,1.094
C1-H17,1.095
C3-H18,1.100
C3-H19,1.098
C4-H20,1.095
C5-H21,1.096
C5-H22,1.088
C6-H23,1.093
C6-H24,1.089
C7-H25,1.092
C13-H26,1.090
C13-H27,1.093
C14-H28,1.095
C14-H29,1.091

angle,value (degrees)
C1-O2-C3,111.5
O2-C3-C4,109.3
C3-C4-C5,111.5
C3-C4-C14,110.4
C5-C4-C14,110.2
C4-C5-C6,111.4
C5-C6-C7,110.2
C6-C7-O8,109.7
C6-C7-C13,111.8
O8-C7-C13,107.2
C7-O8-C9,115.5
O8-C9-F10,112.7
O8-C9-F11,108.8
O8-C9-F12,113.0

N#Cc1ccc([C@H]2C=CCC[C@H]2F)cc1

bond,length (Å)
N1#C2,1.158
C2-C3,1.434
C3:C4,1.397
C4:C5,1.385
C5:C6,1.397
C6-C7,1.516
C7-C8,1.506
C8=C9,1.335
C9-C10,1.501
C10-C11,1.528
C11-C12,1.508
C12-F13,1.391
C6:C14,1.394
C14:C15,1.389
C15:C3,1.394
C12-C7,1.530
C4-H16,1.080
C5-H17,1.081
C7-H18,1.093
C8-H19,1.083
C9-H20,1.083
C10-H21,1.091
C10-H22,1.094
C11-H23,1.091
C11-H24,1.089
C12-H25,1.093
C14-H26,1.081
C15-H27,1.080

angle,value (degrees)
N1-C2-C3,179.8
C2-C3-C4,120.1
C2-C3-C15,119.9
C4-C3-C15,120.0
C3-C4-C5,119.6
C4-C5-C6,121.0
C5-C6-C7,119.3
C5-C6-C14,118.7
C7-C6-C14,121.9
C6-C7-C8,113.0
C6-C7-C12,112.2
C8-C7-C12,108.5
C7-C8-C9,123.5
C8-C9-C10,123.9

N#Cc1ccc([C@H]2C=CCC[C@@H]2F)cc1

bond,length (Å)
N1#C2,1.158
C2-C3,1.434
C3:C4,1.395
C4:C5,1.387
C5:C6,1.394
C6-C7,1.510
C7-C8,1.508
C8=C9,1.334
C9-C10,1.500
C10-C11,1.525
C11-C12,1.509
C12-F13,1.392
C6:C14,1.396
C14:C15,1.387
C15:C3,1.396
C12-C7,1.524
C4-H16,1.080
C5-H17,1.081
C7-H18,1.095
C8-H19,1.083
C9-H20,1.083
C10-H21,1.090
C10-H22,1.094
C11-H23,1.092
C11-H24,1.089
C12-H25,1.094
C14-H26,1.082
C15-H27,1.080

angle,value (degrees)
N1-C2-C3,179.8
C2-C3-C4,120.0
C2-C3-C15,119.9
C4-C3-C15,120.1
C3-C4-C5,119.6
C4-C5-C6,120.9
C5-C6-C7,120.4
C5-C6-C14,118.9
C7-C6-C14,120.7
C6-C7-C8,112.4
C6-C7-C12,110.8
C8-C7-C12,109.9
C7-C8-C9,123.9
C8-C9-C10,123.4